**Heats of reaction, calculated (isolated molecules, 298.15 K, from a machine-learned potential, ±2 kJ/mol)**

reaction: ΔH (kJ/mol), Gibbs energy of reaction (kJ/mol)
- CC(C)=CC=O + water (O) = CC(C)(O)CC=O: -44, 8
- CC(C)(O)CC(O)O = CC(C)(O)CC=O + water (O): 29, -19